## Tautomeric equilibria, calculated (isolated molecules, 298.15 K, ±0.4 to 0.9 kcal/mol)

tautomer A: tautomer B, ΔH (A to B) (kcal/mol), ΔG (A to B) (kcal/mol)
- FC(F)(F)c1n[nH]c(Cl)c1N=Cc1cccc2nsnc12: FC(F)(F)c1[nH]nc(Cl)c1N=Cc1cccc2nsnc12, -0.7, -0.7
- FC(F)(F)c1nc[nH]n1: FC(F)(F)c1ncn[nH]1, 0.2, 0.2
- FC(F)(F)c1nc[nH]n1: FC(F)(F)c1nnc[nH]1, 6.1, 6.0
- FC(F)(F)c1nccc2ncc3n[nH]cc3c12: FC(F)(F)c1[nH]ccc2ncc3nncc3c12, 29.6, 29.3
- FC(F)(F)c1nccc2ncc3n[nH]cc3c12: FC(F)(F)c1nccc2[nH]cc3nncc-3c12, 18.4, 18.2
- FC(F)(F)c1nccc2ncc3n[nH]cc3c12: FC(F)(F)c1nccc2ncc3[nH]ncc3c12, -0.4, -0.5
- FC(F)(F)c1ncn[nH]1: FC(F)(F)c1nc[nH]n1, -0.2, -0.2
- FC(F)(F)c1ncn[nH]1: FC(F)(F)c1nnc[nH]1, 5.9, 5.8
- FC(F)(F)c1nn[nH]n1: FC(F)(F)c1nnn[nH]1, 2.3, 2.2